Electron affinities of radicals, calculated (gas phase, 298.15 K, machine-learned potential, ±0.5 kcal/mol)

radical: anion; electron affinity (kcal/mol)
CCc1ccnc([O])n1: CCc1ccnc([O-])n1; 73.3